## Vibrations (computed, gas phase, harmonic)

### C(=C\[C@@H]1NC[C@@H]2CNCNC[C@H]2N1)/[C@H]1CCC[C@@H]2CNCC[C@@H]2C1, C19H35N5

Vibrational wavenumbers, cm⁻¹: 14, 26, 31, 57, 68, 95, 108, 121, 130, 168, 176, 190, 218, 222, 245, 257, 281, 306, 328, 329, 351, 358, 364, 374, 394, 405, 414, 448, 469, 476, 509, 523, 545, 569, 595, 609, 638, 645, 678, 695, 719, 729, 771, 788, 797, 814, 824, 848, 852, 863, 876, 899, 912, 941, 945, 954, 955, 983, 987, 1005, 1011, 1012, 1019, 1045, 1049, 1058, 1066, 1077, 1091, 1108, 1112, 1117, 1122, 1123, 1144, 1147, 1151, 1164, 1164, 1182, 1184, 1188, 1191, 1196, 1204, 1224, 1233, 1258, 1266, 1274, 1275, 1281, 1297, 1298, 1305, 1323, 1327, 1331, 1333, 1338, 1342, 1350, 1353, 1355, 1362, 1371, 1374, 1375, 1385, 1386, 1392, 1400, 1401, 1406, 1409, 1416, 1421, 1425, 1430, 1478, 1479, 1483, 1483, 1488, 1489, 1491, 1496, 1498, 1500, 1504, 1506, 1508, 1513, 1524, 1526, 1718, 2927, 2938, 2953, 2964, 2996, 3002, 3006, 3006, 3013, 3015, 3018, 3026, 3027, 3029, 3035, 3036, 3044, 3048, 3058, 3063, 3065, 3068, 3071, 3080, 3080, 3084, 3096, 3097, 3129, 3153, 3511, 3514, 3528, 3546, 3561
Zero-point energy: 1429.6 kJ/mol
Entropy at 298.15 K (vibrations below 60 cm^-1 counted as 60): 643.7 J/(mol K)
Rotational constants (GHz): 0.776, 0.068, 0.067

### C(=C/[C@H]1CCSCO1)/[C@@H]1NCC[C@@H]2CCCO[C@@H]21, C14H23NO2S

Vibrational wavenumbers, cm⁻¹: 23, 39, 42, 62, 92, 112, 136, 165, 196, 201, 230, 239, 285, 311, 340, 364, 381, 391, 420, 456, 478, 507, 556, 572, 586, 617, 653, 701, 725, 740, 755, 792, 797, 824, 867, 887, 910, 913, 916, 933, 953, 961, 985, 992, 998, 1015, 1040, 1054, 1069, 1077, 1088, 1109, 1118, 1121, 1134, 1141, 1161, 1184, 1200, 1205, 1222, 1239, 1251, 1256, 1265, 1270, 1298, 1302, 1309, 1316, 1330, 1344, 1352, 1360, 1362, 1365, 1369, 1378, 1383, 1394, 1399, 1406, 1418, 1446, 1471, 1476, 1490, 1490, 1497, 1499, 1503, 1506, 1523, 1709, 2976, 2990, 3006, 3012, 3017, 3019, 3022, 3034, 3034, 3050, 3052, 3069, 3071, 3078, 3087, 3090, 3101, 3105, 3117, 3129, 3152, 3182, 3489
Zero-point energy: 950.4 kJ/mol
Entropy at 298.15 K (vibrations below 60 cm^-1 counted as 60): 550.9 J/(mol K)
Rotational constants (GHz): 0.937, 0.169, 0.158

### C(=C\[C@@H]1NCC[C@H]2CCCO[C@@H]21)/[C@@H]1CCSCO1, C14H23NO2S

Vibrational wavenumbers, cm⁻¹: 19, 31, 43, 74, 77, 114, 151, 186, 218, 255, 266, 275, 317, 328, 344, 359, 388, 396, 425, 438, 451, 464, 508, 531, 551, 605, 657, 671, 691, 738, 796, 813, 840, 848, 854, 868, 889, 900, 920, 952, 974, 981, 987, 1001, 1011, 1035, 1049, 1058, 1075, 1081, 1112, 1118, 1126, 1144, 1146, 1161, 1168, 1177, 1191, 1214, 1230, 1233, 1246, 1260, 1282, 1295, 1296, 1311, 1319, 1320, 1330, 1335, 1341, 1348, 1357, 1366, 1377, 1384, 1385, 1400, 1402, 1408, 1413, 1424, 1469, 1474, 1476, 1482, 1483, 1490, 1497, 1509, 1523, 1725, 2934, 2946, 2959, 2972, 2976, 2999, 3008, 3035, 3035, 3038, 3038, 3039, 3070, 3084, 3088, 3092, 3097, 3106, 3112, 3132, 3173, 3178, 3548
Zero-point energy: 950.5 kJ/mol
Entropy at 298.15 K (vibrations below 60 cm^-1 counted as 60): 545.9 J/(mol K)
Rotational constants (GHz): 0.714, 0.170, 0.155

### C(=C/[C@@H]1NCCC[C@@H]2CCC[C@@H]21)/C1COC1, C14H23NO

Vibrational wavenumbers, cm⁻¹: 12, 37, 46, 48, 78, 122, 146, 209, 250, 268, 276, 304, 326, 337, 383, 405, 486, 504, 526, 548, 586, 614, 661, 727, 753, 793, 815, 837, 861, 882, 888, 894, 897, 916, 942, 962, 972, 983, 1009, 1019, 1026, 1032, 1042, 1044, 1058, 1076, 1103, 1108, 1133, 1152, 1163, 1172, 1177, 1191, 1203, 1210, 1236, 1255, 1260, 1264, 1281, 1297, 1308, 1309, 1313, 1321, 1328, 1339, 1349, 1358, 1370, 1375, 1380, 1386, 1397, 1410, 1413, 1453, 1485, 1489, 1492, 1497, 1501, 1509, 1514, 1516, 1538, 1709, 2931, 2971, 3001, 3012, 3028, 3029, 3032, 3034, 3035, 3043, 3047, 3053, 3073, 3087, 3092, 3094, 3097, 3099, 3106, 3115, 3127, 3149, 3527
Zero-point energy: 931.0 kJ/mol
Entropy at 298.15 K (vibrations below 60 cm^-1 counted as 60): 516.0 J/(mol K)
Rotational constants (GHz): 0.884, 0.282, 0.255